Electron affinities of radicals, computed (isolated molecules, 298.15 K, ±0.02 eV):

radical: anion | electron affinity (eV)
[CH2]S(=O)(=O)c1nccc(Cl)n1: [CH2-]S(=O)(=O)c1nccc(Cl)n1 | 2.544
[CH2]S(=O)(=O)c1nccc(N)n1: [CH2-]S(=O)(=O)c1nccc(N)n1 | 2.276
CS(=O)(=O)c1nccc([NH])n1: CS(=O)(=O)c1nccc([NH-])n1 | 3.387